Calculated positions (Å), relaxed molecules. Atoms in the order of the SMILES, hydrogens last

Positions:
O1 1.448 -0.227 -0.077
C2 0.327 0.120 0.154
O3 -0.743 -0.681 0.279
C4 -0.479 -2.045 0.033
O5 -0.445 -2.317 -1.350
C6 -1.639 -2.540 -1.940
F7 -1.419 -2.799 -3.212
F8 -2.459 -1.497 -1.849
F9 -2.276 -3.582 -1.396
O10 -0.105 1.372 0.335
C11 0.903 2.369 0.304
C12 1.254 2.773 1.719
F13 1.683 1.734 2.434
F14 2.224 3.690 1.689
F15 0.210 3.299 2.357
H16 -1.279 -2.591 0.521
H17 0.501 -2.315 0.406
H18 0.494 3.232 -0.211
H19 1.799 2.004 -0.192

SMILES: O=C(OCOC(F)(F)F)OCC(F)(F)F

---

Positions:
C1 1.647 0.662 -1.404
S2 0.465 1.944 -0.927
S3 0.028 1.504 1.003
C4 -1.378 0.350 0.880
C5 -0.902 -1.034 0.556
O6 -0.787 -1.487 -0.553
O7 -0.574 -1.724 1.666
H8 2.458 0.622 -0.682
H9 1.155 -0.301 -1.494
H10 2.039 0.968 -2.373
H11 -2.053 0.702 0.106
H12 -1.858 0.372 1.857
H13 -0.241 -2.579 1.366

SMILES: CSSCC(=O)O

---

Positions:
C1 -0.687 1.363 -1.467
C2 -1.413 0.902 -0.441
C3 -1.277 -0.452 0.115
C4 -0.131 -1.096 0.375
C5 1.234 -0.570 0.225
C6 2.285 -1.446 -0.420
C7 2.332 -1.188 1.054
C8 -2.480 1.760 0.160
Cl9 -2.115 2.144 1.875
H10 -0.825 2.369 -1.839
H11 0.040 0.737 -1.963
H12 -2.207 -0.953 0.362
H13 -0.201 -2.104 0.771
H14 1.316 0.489 0.034
H15 1.973 -2.426 -0.750
H16 3.017 -0.962 -1.047
H17 3.098 -0.530 1.432
H18 2.055 -1.995 1.716
H19 -3.441 1.251 0.170
H20 -2.573 2.707 -0.362

SMILES: C=C(/C=C\C1CC1)CCl

---

Positions:
C1 -2.785 -0.735 -2.296
C2 -1.953 -0.882 -1.273
O3 -1.152 0.163 -0.872
C4 -0.303 -0.089 0.211
C5 0.138 1.229 0.750
C6 0.723 1.502 1.917
C7 1.031 0.545 3.020
F8 2.351 0.440 3.209
F9 0.505 0.979 4.172
F10 0.559 -0.688 2.811
S11 1.194 -1.087 -0.284
C12 1.652 -0.060 -1.683
O13 0.669 -2.351 -0.847
H14 -2.843 0.192 -2.846
H15 -3.408 -1.563 -2.588
H16 -1.839 -1.798 -0.712
H17 -0.785 -0.725 0.953
H18 -0.020 2.049 0.061
H19 1.015 2.517 2.146
H20 0.804 0.010 -2.359
H21 1.965 0.922 -1.331
H22 2.485 -0.567 -2.161

SMILES: C=CO[C@H](/C=C\C(F)(F)F)[S@](C)=O